# Tautomers, calculated (isolated molecules, 298.15 K, from a machine-learned potential, ±2 kJ/mol)

tautomer A: tautomer B; ΔH (A to B) (kJ/mol); ΔG (A to B) (kJ/mol)
C#Cc1cccc(F)c1OC(=C)O: C#Cc1cccc(F)c1OC(C)=O; -106.4; -108.1